**Calculated geometry and vibrations (gas phase, Å, at the energy minimum)**

CC(=O)NCC(=O)c1cccc(S(C)(=O)=O)c1, C11H13NO4S

30
CC(=O)NCC(=O)c1cccc(S(C)(=O)=O)c1 C11H13NO4S
C -5.00 -2.32 0.67
C -3.65 -2.01 0.09
O -3.31 -2.39 -1.02
N -2.82 -1.28 0.87
C -1.52 -0.90 0.40
C -0.90 0.08 1.36
O -1.49 0.42 2.37
C 0.46 0.62 1.04
C 1.03 1.54 1.92
C 2.30 2.05 1.68
C 3.00 1.65 0.55
C 2.42 0.74 -0.32
S 3.31 0.22 -1.76
C 2.84 1.41 -2.98
O 2.79 -1.05 -2.16
O 4.71 0.40 -1.50
C 1.16 0.21 -0.09
H -5.10 -3.40 0.75
H -5.77 -1.97 -0.01
H -5.15 -1.88 1.65
H -3.11 -0.91 1.76
H -1.59 -0.44 -0.60
H -0.86 -1.76 0.29
H 0.47 1.84 2.79
H 2.74 2.76 2.37
H 4.00 2.02 0.35
H 3.14 2.40 -2.66
H 1.77 1.35 -3.14
H 3.37 1.12 -3.89
H 0.76 -0.51 -0.78

Harmonic vibrations (cm^-1): 15, 30, 39, 46, 53, 58, 105, 129, 160, 196, 202, 224, 249, 260, 297, 317, 339, 397, 418, 441, 453, 474, 509, 525, 543, 608, 636, 642, 661, 698, 724, 778, 823, 849, 928, 966, 975, 978, 989, 1005, 1012, 1015, 1021, 1030, 1062, 1105, 1129, 1180, 1184, 1195, 1243, 1256, 1284, 1315, 1344, 1353, 1384, 1391, 1412, 1449, 1459, 1462, 1481, 1488, 1499, 1515, 1546, 1625, 1644, 1737, 1752, 3030, 3059, 3060, 3060, 3146, 3149, 3165, 3176, 3197, 3205, 3209, 3216, 3634
Zero-point energy: 608 kJ/mol
Entropy at 298.15 K (vibrations below 60 cm^-1 counted as 60): 568.9 J/(mol K)
Rotational constants (GHz): 0.746, 0.198, 0.163

CC(=O)Nc1cccc(C(=O)CBr)c1, C10H10BrNO2

24
CC(=O)Nc1cccc(C(=O)CBr)c1 C10H10BrNO2
C 3.88 -0.12 2.23
C 2.58 0.57 1.91
O 2.22 1.59 2.48
N 1.83 -0.06 0.95
C 0.55 0.27 0.47
C -0.14 1.42 0.86
C -1.40 1.66 0.33
C -1.98 0.79 -0.58
C -1.29 -0.36 -0.96
C -1.85 -1.37 -1.91
O -1.23 -2.37 -2.21
C -3.23 -1.15 -2.49
Br -3.14 0.22 -3.88
C -0.03 -0.61 -0.44
H 4.33 -0.58 1.35
H 3.70 -0.89 2.98
H 4.56 0.61 2.65
H 2.23 -0.90 0.56
H 0.31 2.10 1.56
H -1.93 2.55 0.63
H -2.96 1.01 -0.99
H -3.95 -0.80 -1.76
H -3.56 -2.06 -2.98
H 0.49 -1.51 -0.75

Harmonic vibrations (cm^-1): 21, 32, 42, 55, 84, 116, 130, 161, 216, 255, 302, 350, 399, 425, 479, 512, 531, 548, 569, 616, 630, 669, 696, 757, 760, 817, 881, 907, 921, 937, 983, 1008, 1013, 1021, 1058, 1075, 1115, 1139, 1194, 1230, 1247, 1265, 1320, 1336, 1353, 1404, 1445, 1475, 1480, 1497, 1526, 1574, 1637, 1655, 1737, 1766, 3054, 3114, 3128, 3171, 3181, 3194, 3196, 3213, 3256, 3635
Zero-point energy: 482 kJ/mol
Entropy at 298.15 K (vibrations below 60 cm^-1 counted as 60): 505.0 J/(mol K)
Rotational constants (GHz): 1.433, 0.191, 0.177

CC(=O)Nc1cccc(C(=O)CC2CC2)c1, C13H15NO2

31
CC(=O)Nc1cccc(C(=O)CC2CC2)c1 C13H15NO2
C -3.31 -4.67 0.94
C -2.00 -4.02 1.32
O -1.22 -4.52 2.10
N -1.79 -2.80 0.71
C -0.72 -1.91 0.88
C 0.38 -2.17 1.71
C 1.39 -1.22 1.80
C 1.33 -0.03 1.10
C 0.24 0.23 0.28
C 0.10 1.50 -0.51
O -0.89 1.70 -1.18
C 1.22 2.51 -0.43
C 1.00 3.69 -1.34
C 1.47 3.62 -2.76
C 2.19 4.50 -1.77
C -0.78 -0.71 0.18
H -3.59 -4.46 -0.09
H -4.09 -4.29 1.59
H -3.21 -5.74 1.09
H -2.51 -2.49 0.08
H 0.43 -3.10 2.25
H 2.24 -1.43 2.44
H 2.13 0.69 1.20
H 2.16 2.02 -0.68
H 1.31 2.83 0.61
H 0.08 4.23 -1.17
H 1.97 2.71 -3.07
H 0.87 4.09 -3.52
H 3.16 4.18 -1.43
H 2.07 5.57 -1.87
H -1.62 -0.48 -0.47

Harmonic vibrations (cm^-1): 19, 25, 39, 48, 76, 84, 91, 153, 158, 220, 235, 254, 344, 353, 378, 399, 419, 484, 510, 535, 549, 614, 629, 654, 692, 701, 777, 785, 800, 819, 859, 878, 902, 920, 937, 965, 974, 1007, 1009, 1013, 1024, 1052, 1058, 1070, 1075, 1115, 1133, 1148, 1190, 1200, 1200, 1232, 1262, 1269, 1281, 1332, 1352, 1357, 1404, 1432, 1448, 1463, 1476, 1480, 1497, 1522, 1525, 1574, 1637, 1656, 1744, 1765, 3022, 3053, 3062, 3127, 3141, 3147, 3170, 3179, 3184, 3192, 3212, 3229, 3242, 3257, 3634
Zero-point energy: 671 kJ/mol
Entropy at 298.15 K (vibrations below 60 cm^-1 counted as 60): 533.8 J/(mol K)
Rotational constants (GHz): 1.633, 0.197, 0.179